Conformers (computed, gas phase, atoms numbered as in the SMILES, hydrogens last, ±0.4 kJ/mol)

C=C/C=C(\CC(=O)O)C(=O)F:

conformer,shape,relative energy (kJ/mol)
1,C1-C2-C3-C4 180°; C3-C4-C5-C6 109°; C4-C5-C6-O7 -13°; C5-C6-O8-H18 179°; C3-C4-C9-O10 177°,0.0
2,C1-C2-C3-C4 -179°; C3-C4-C5-C6 -74°; C4-C5-C6-O7 116°; C5-C6-O8-H18 179°; C3-C4-C9-O10 -177°,1.3
3,C1-C2-C3-C4 179°; C3-C4-C5-C6 114°; C4-C5-C6-O7 162°; C5-C6-O8-H18 180°; C3-C4-C9-O10 178°,3.9
4,C1-C2-C3-C4 180°; C3-C4-C5-C6 -109°; C4-C5-C6-O7 5°; C5-C6-O8-H18 180°; C3-C4-C9-O10 4°,4.1
5,C1-C2-C3-C4 -180°; C3-C4-C5-C6 -97°; C4-C5-C6-O7 155°; C5-C6-O8-H18 -178°; C3-C4-C9-O10 5°,7.8

NS(=O)(=O)c1ccc(SCc2nnn[nH]2)cc1:

conformer,shape,relative energy (kJ/mol)
1,H18-N1-S2-O3 -134°; N1-S2-C5-C6 90°; C7-C8-S9-C10 -173°; C8-S9-C10-C11 65°; S9-C10-C11-N12 -146°,0.0
2,H18-N1-S2-O3 -129°; N1-S2-C5-C6 88°; C7-C8-S9-C10 1°; C8-S9-C10-C11 68°; S9-C10-C11-N12 -151°,0.9
3,H18-N1-S2-O3 10°; N1-S2-C5-C6 -80°; C7-C8-S9-C10 -174°; C8-S9-C10-C11 66°; S9-C10-C11-N12 -151°,1.0
4,H18-N1-S2-O3 128°; N1-S2-C5-C6 -91°; C7-C8-S9-C10 118°; C8-S9-C10-C11 -65°; S9-C10-C11-N12 -108°,4.9

O=C(CCF)/N=C/CF:

conformer,shape,relative energy (kJ/mol)
1,O1-C2-C3-C4 26°; C2-C3-C4-F5 70°; O1-C2-N6-C7 -55°; N6-C7-C8-F9 146°,0.0
2,O1-C2-C3-C4 -2°; C2-C3-C4-F5 180°; O1-C2-N6-C7 50°; N6-C7-C8-F9 -148°,0.6
3,O1-C2-C3-C4 143°; C2-C3-C4-F5 -58°; O1-C2-N6-C7 -56°; N6-C7-C8-F9 0°,2.5
4,O1-C2-C3-C4 -28°; C2-C3-C4-F5 -70°; O1-C2-N6-C7 52°; N6-C7-C8-F9 1°,3.5

Nc1ccc([SiH2]Cc2ccco2)cc1:

conformer,shape,relative energy (kJ/mol)
1,H15-N1-C2-C3 -157°; C4-C5-Si6-C7 -113°; C5-Si6-C7-C8 -52°; Si6-C7-C8-C9 114°,0.0
2,H15-N1-C2-C3 -26°; C4-C5-Si6-C7 -66°; C5-Si6-C7-C8 51°; Si6-C7-C8-C9 -111°,0.0
3,H15-N1-C2-C3 -157°; C4-C5-Si6-C7 -67°; C5-Si6-C7-C8 51°; Si6-C7-C8-C9 81°,1.4
4,H15-N1-C2-C3 26°; C4-C5-Si6-C7 -70°; C5-Si6-C7-C8 51°; Si6-C7-C8-C9 82°,1.5